Isomers, calculated (gas phase, 298.15 K, ±1.1 kJ/mol)

**C13H16ClN**

{"isomer": "CN(C)/C(=C\\c1ccc(Cl)cc1)C1CC1", "relative_enthalpy_kj_per_mol": 7.9}
{"isomer": "CN(C)/C(=C/c1ccc(Cl)cc1)C1CC1", "relative_enthalpy_kj_per_mol": 0.0}

**C13H24N2O2S**

{"isomer": "C1CO[C@@H](NC[C@H]2CNCO2)C[C@@H]2CCS[C@H]2C1", "relative_enthalpy_kj_per_mol": 24.7}
{"isomer": "C1CO[C@@H](NC[C@H]2CNCO2)C[C@@H]2CCS[C@@H]2C1", "relative_enthalpy_kj_per_mol": 12.9}
{"isomer": "C1CO[C@@H](NC[C@@H]2CNCO2)C[C@H]2CCS[C@@H]2C1", "relative_enthalpy_kj_per_mol": 5.8}
{"isomer": "C1CO[C@@H](NC[C@H]2CNCO2)C[C@H]2CCS[C@@H]2C1", "relative_enthalpy_kj_per_mol": 0.0}